Heats of reaction, calculated (isolated molecules, 298.15 K, ±0.03 eV)

| reaction | ΔH (eV) | Gibbs energy of reaction (eV) |
| --- | --- | --- |
| C#Cc1cc(NC(C)=O)ccn1 + O[N+](=O)[O-] (nitric acid) -> C#Cc1cc(NC(C)=O)c([N+](=O)[O-])cn1 + O (water) | -1.241 | -1.167 |
| C#Cc1cc(NC(C)=O)ccn1 + [H][H] (hydrogen) -> C=Cc1cc(NC(C)=O)ccn1 | -1.914 | -1.525 |
| C#Cc1cc(NC(C)=O)ccn1 + ClCl (chlorine) -> C#Cc1cc(NC(C)=O)c(Cl)cn1 + Cl (hydrogen chloride) | -1.268 | -1.244 |
| C#Cc1cc(NC(C)=O)ccn1 + O[N+](=O)[O-] (nitric acid) -> C#Cc1nccc(NC(C)=O)c1[N+](=O)[O-] + O (water) | -1.055 | -0.978 |
| C#Cc1cc(NC(C)=O)ccn1 + ClCl (chlorine) -> C#Cc1nccc(NC(C)=O)c1Cl + Cl (hydrogen chloride) | -1.247 | -1.216 |
| C#Cc1cc(NC(C)=O)ccn1 + ClCl (chlorine) -> C#Cc1cc(NC(=O)CCl)ccn1 + Cl (hydrogen chloride) | -1.148 | -1.099 |
| C#Cc1cc(NC(C)=O)ccn1 + O (water) -> C#Cc1cc(N)ccn1 + CC(=O)O (acetic acid) | -0.003 | -0.057 |